**Computed reaction energies (gas phase, 298.15 K, ±3 kJ/mol)**

reaction	type	heat of reaction (kJ/mol)
CCc1cc(CN)no1 + ClCl = CCc1onc(CN)c1Cl + Cl	chlorination of the aromatic ring	-110